# Conformers of CN(/C=C\CC(=O)O)COC(F)(F)F, calculated (gas phase, atoms numbered as in the SMILES, hydrogens last, from a machine-learned potential, ±0.1 kcal/mol)

conformer,shape,ΔE (kcal/mol)
1,C1-N2-C3-C4 -151°; C3-C4-C5-C6 -93°; C4-C5-C6-O7 89°; C5-C6-O8-H22 177°; C1-N2-C9-O10 73°,0.00
2,C1-N2-C3-C4 -148°; C3-C4-C5-C6 158°; C4-C5-C6-O7 5°; C5-C6-O8-H22 -179°; C1-N2-C9-O10 70°,1.10
3,C1-N2-C3-C4 155°; C3-C4-C5-C6 -146°; C4-C5-C6-O7 -4°; C5-C6-O8-H22 179°; C1-N2-C9-O10 65°,1.15
4,C1-N2-C3-C4 12°; C3-C4-C5-C6 -95°; C4-C5-C6-O7 101°; C5-C6-O8-H22 177°; C1-N2-C9-O10 72°,1.62